## Computed reaction thermochemistry (gas phase, 298.15 K, from a machine-learned potential, ±3 kJ/mol)

reaction: type; heat of reaction (kJ/mol); ΔG (kJ/mol)
C=CC([SiH3])OC=CC1CO1 + BrBr → C=CC([SiH3])OC(Br)C(Br)C1CO1: addition of bromine to the C=C bond; -114.1; -64.3
C=CC([SiH3])OC=CC1CO1 + Br → CC(Br)C([SiH3])OC=CC1CO1: addition of hydrogen bromide to the C=C bond; -70.9; -23.8
C#CCC=NCC(C)C + [H][H] → C#CCCNCC(C)C: hydrogenation of the C=N bond; -89.1; -51.6
C#CCC=NCC(C)C + ClCl → C#CC(Cl)C=NCC(C)C + Cl: chlorination of a saturated carbon; -106.9; -104.7